Acidities of O=C(O)C1CCCC(c2ccccc2)N1 (computed, isolated molecules, 298.15 K, from a machine-learned potential, ±0.03 eV)

| ion formed | atom | deprotonation enthalpy (eV) |
| --- | --- | --- |
| O=C([O-])C1CCCC(c2ccccc2)N1 | O | 14.645 |
| O=C(O)C1CCCC(c2ccccc2)[N-]1 | N | 15.506 |
| O=C(O)[C-]1CCCC(c2ccccc2)N1 | C | 15.798 |